# Heats of reaction, computed (isolated molecules, 298.15 K, from a machine-learned potential, ±0.03 eV)

reaction: reaction enthalpy (eV) | Gibbs energy of reaction (eV)
CC(C)(C)CC=CC(=O)CCc1ccccc1 + BrBr ⇌ CC(C)(C)CC(Br)C(Br)C(=O)CCc1ccccc1: -0.978 | -0.434
CC(=O)Oc1cccc(CCl)c1 + ClCl ⇌ CC(=O)Oc1cc(Cl)cc(CCl)c1 + Cl: -1.241 | -1.215
FC(F)(F)C1CCN(c2ccccc2)C1 + ClCl ⇌ FC(F)(F)C1CCN(c2ccccc2)C1Cl + Cl: -1.465 | -1.429
CC(=O)NC1CCCCC1F + O ⇌ CC(=O)O + NC1CCCCC1F: 0.237 | 0.191
O=C(C1CC1)[N+](=O)[O-] + O ⇌ O=C(O)C1CC1 + O=[NH+][O-]: -0.422 | -0.439
C=C(C)CC(=N)O + C ⇌ C=CCC(=N)O + CC: 0.278 | 0.234